Vibrations, calculated (isolated molecules, harmonic):

**CO[C@]12OC[C@@H](S(=O)(=O)Nc3cnncn3)[C@H]1CC[C@H]2C(=O)O, C12H16N4O6S**

Vibrational wavenumbers, cm⁻¹: 12, 21, 30, 46, 52, 77, 94, 118, 144, 148, 153, 168, 196, 204, 227, 260, 270, 289, 299, 327, 343, 374, 386, 396, 457, 477, 507, 529, 533, 557, 588, 613, 620, 638, 657, 665, 694, 703, 766, 796, 800, 834, 834, 867, 914, 928, 937, 942, 973, 990, 992, 1007, 1014, 1026, 1044, 1064, 1075, 1088, 1101, 1138, 1158, 1160, 1168, 1181, 1186, 1197, 1201, 1232, 1238, 1248, 1250, 1270, 1291, 1306, 1314, 1322, 1325, 1344, 1356, 1366, 1381, 1397, 1403, 1414, 1450, 1480, 1485, 1490, 1504, 1505, 1516, 1531, 1578, 1603, 1820, 3041, 3058, 3061, 3073, 3075, 3102, 3109, 3112, 3117, 3132, 3139, 3158, 3208, 3226, 3582, 3769
Zero-point energy: 189.6 kcal/mol
Entropy at 298.15 K (vibrations below 60 cm^-1 counted as 60): 627.6 J/(mol K)
Rotational constants (GHz): 0.515, 0.139, 0.126

**CO[C@]12OCN[C@H](C)[C@H]1CCC[C@H]2NC(C)=O, C12H22N2O3**

Vibrational wavenumbers, cm⁻¹: 22, 48, 64, 79, 112, 129, 140, 164, 199, 226, 233, 237, 258, 285, 292, 318, 337, 352, 401, 443, 468, 479, 511, 529, 539, 560, 571, 594, 636, 646, 727, 755, 804, 836, 878, 895, 920, 942, 968, 976, 1003, 1014, 1018, 1044, 1058, 1060, 1067, 1093, 1105, 1127, 1139, 1152, 1173, 1178, 1188, 1191, 1206, 1221, 1238, 1261, 1274, 1295, 1310, 1314, 1342, 1348, 1378, 1379, 1388, 1394, 1398, 1406, 1410, 1414, 1420, 1481, 1486, 1488, 1494, 1495, 1496, 1504, 1506, 1511, 1517, 1524, 1528, 1551, 1733, 3022, 3023, 3026, 3036, 3039, 3043, 3046, 3058, 3074, 3084, 3087, 3092, 3097, 3103, 3118, 3136, 3144, 3147, 3148, 3152, 3539, 3639
Zero-point energy: 216.9 kcal/mol
Entropy at 298.15 K (vibrations below 60 cm^-1 counted as 60): 545.0 J/(mol K)
Rotational constants (GHz): 0.784, 0.360, 0.319

**CO[C@]12OCN[C@H](C)[C@H]1CCC[C@@H]2NC(C)=O, C12H22N2O3**

Vibrational wavenumbers, cm⁻¹: 35, 55, 65, 70, 98, 116, 138, 164, 182, 196, 214, 231, 244, 278, 302, 310, 322, 361, 376, 419, 460, 466, 499, 513, 550, 557, 599, 625, 648, 673, 741, 776, 799, 838, 854, 876, 898, 943, 960, 981, 997, 1010, 1030, 1045, 1049, 1059, 1065, 1078, 1093, 1118, 1134, 1151, 1157, 1183, 1194, 1198, 1215, 1222, 1234, 1271, 1279, 1299, 1310, 1322, 1335, 1353, 1366, 1379, 1386, 1396, 1398, 1404, 1407, 1416, 1419, 1470, 1481, 1487, 1494, 1495, 1497, 1504, 1506, 1507, 1511, 1523, 1524, 1536, 1745, 3028, 3028, 3044, 3047, 3051, 3054, 3056, 3066, 3067, 3071, 3077, 3094, 3103, 3122, 3122, 3142, 3143, 3144, 3145, 3149, 3527, 3620
Zero-point energy: 216.7 kcal/mol
Entropy at 298.15 K (vibrations below 60 cm^-1 counted as 60): 551.7 J/(mol K)
Rotational constants (GHz): 0.812, 0.351, 0.320

**CO[C@]12OCN[C@H](C)[C@@H]1CCC[C@@H]2NC(C)=O, C12H22N2O3**

Vibrational wavenumbers, cm⁻¹: 40, 54, 68, 80, 98, 110, 144, 170, 211, 226, 242, 255, 270, 274, 294, 325, 334, 346, 401, 419, 437, 447, 492, 511, 524, 548, 571, 623, 654, 662, 722, 742, 781, 852, 878, 891, 904, 930, 956, 975, 1002, 1014, 1017, 1046, 1059, 1069, 1086, 1087, 1108, 1124, 1147, 1168, 1176, 1182, 1196, 1203, 1223, 1227, 1240, 1258, 1287, 1293, 1308, 1332, 1348, 1356, 1369, 1376, 1382, 1396, 1404, 1406, 1413, 1419, 1422, 1472, 1480, 1486, 1492, 1495, 1501, 1508, 1508, 1511, 1522, 1525, 1526, 1537, 1750, 3008, 3018, 3024, 3025, 3031, 3039, 3041, 3047, 3053, 3056, 3082, 3097, 3100, 3124, 3124, 3125, 3133, 3137, 3138, 3151, 3522, 3628
Zero-point energy: 216.8 kcal/mol
Entropy at 298.15 K (vibrations below 60 cm^-1 counted as 60): 546.4 J/(mol K)
Rotational constants (GHz): 0.820, 0.347, 0.298

**CO[C@]12OCN[C@@H](C)[C@H]1CCC[C@H]2NC(C)=O, C12H22N2O3**

Vibrational wavenumbers, cm⁻¹: 27, 46, 52, 75, 111, 125, 144, 178, 206, 232, 236, 264, 268, 285, 301, 327, 332, 349, 373, 410, 442, 457, 490, 513, 534, 570, 592, 628, 642, 644, 686, 744, 801, 839, 878, 910, 925, 946, 965, 979, 999, 1013, 1040, 1043, 1059, 1067, 1091, 1102, 1122, 1125, 1138, 1152, 1172, 1175, 1182, 1191, 1224, 1229, 1239, 1245, 1273, 1293, 1313, 1316, 1342, 1345, 1370, 1376, 1386, 1389, 1397, 1404, 1408, 1417, 1433, 1472, 1477, 1480, 1488, 1494, 1497, 1502, 1507, 1507, 1516, 1523, 1527, 1554, 1736, 2966, 2984, 3021, 3031, 3032, 3036, 3041, 3049, 3056, 3080, 3083, 3096, 3099, 3107, 3110, 3113, 3130, 3130, 3140, 3147, 3520, 3650
Zero-point energy: 216.6 kcal/mol
Entropy at 298.15 K (vibrations below 60 cm^-1 counted as 60): 545.2 J/(mol K)
Rotational constants (GHz): 0.869, 0.338, 0.292

**CO[C@]12S[C@@H](N(C)C)C[C@H]1c1nsnc12, C9H13N3OS2**

Vibrational wavenumbers, cm⁻¹: 44, 58, 77, 113, 129, 143, 178, 191, 217, 228, 250, 278, 302, 326, 384, 386, 412, 470, 487, 498, 519, 547, 631, 650, 651, 730, 755, 782, 812, 872, 909, 934, 991, 1002, 1043, 1062, 1071, 1120, 1125, 1129, 1154, 1183, 1186, 1189, 1201, 1218, 1240, 1274, 1298, 1332, 1352, 1388, 1422, 1449, 1468, 1478, 1480, 1491, 1494, 1501, 1504, 1508, 1518, 1521, 1539, 2972, 2986, 3020, 3064, 3068, 3085, 3090, 3097, 3102, 3126, 3131, 3147, 3158
Zero-point energy: 138.6 kcal/mol
Entropy at 298.15 K (vibrations below 60 cm^-1 counted as 60): 506.7 J/(mol K)
Rotational constants (GHz): 0.883, 0.339, 0.285